**Calculated proton affinities (gas phase, 298.15 K, ±2 kJ/mol)**

O=C(O)c1c[nH]c2cc(Br)ccc12:

| ion formed | atom | proton affinity (kJ/mol) |
| --- | --- | --- |
| OC(=[OH+])c1c[nH]c2cc(Br)ccc12 | O | 858 |

CC(=O)C1c2cccnc2CCC1(F)Cl:

| ion formed | atom | proton affinity (kJ/mol) |
| --- | --- | --- |
| CC(=O)C1c2ccc[nH+]c2CCC1(F)Cl | N | 946 |
| CC(=[OH+])C1c2cccnc2CCC1(F)Cl | O | 825 |

C=CN1CCC(C=O)CC1:

| ion formed | atom | proton affinity (kJ/mol) |
| --- | --- | --- |
| C=C[NH+]1CCC(C=O)CC1 | N | 933 |

C[Si](C)(C)c1ccnc(-c2ccc(C#N)cc2)n1:

| ion formed | atom | proton affinity (kJ/mol) |
| --- | --- | --- |
| C[Si](C)(C)c1ccnc(-c2ccc(C#N)cc2)[nH+]1 | N | 929 |
| C[Si](C)(C)c1cc[nH+]c(-c2ccc(C#N)cc2)n1 | N | 912 |
| C[Si](C)(C)c1ccnc(-c2ccc(C#[NH+])cc2)n1 | N | 835 |

NC(O)C(=O)OCO:

| ion formed | atom | proton affinity (kJ/mol) |
| --- | --- | --- |
| [NH3+]C(O)C(=O)OCO | N | 879 |
| NC(O)C(=[OH+])OCO | O | 840 |

CC(=O)OC=Cc1cccc(N)c1:

| ion formed | atom | proton affinity (kJ/mol) |
| --- | --- | --- |
| CC(=O)OC=Cc1cccc([NH3+])c1 | N | 887 |
| CC(=[OH+])OC=Cc1cccc(N)c1 | O | 846 |
| CC(=O)[OH+]C=Cc1cccc(N)c1 | O | 775 |

C#CCC(=CC=C)C(=O)[Si](C)(C)C:

| ion formed | atom | proton affinity (kJ/mol) |
| --- | --- | --- |
| C#CCC(=CC=C)C(=[OH+])[Si](C)(C)C | O | 900 |

NC(=O)CC(O)=CBr:

| ion formed | atom | proton affinity (kJ/mol) |
| --- | --- | --- |
| NC(=[OH+])CC(O)=CBr | O | 885 |

OB(O)N=CC=CF:

| ion formed | atom | proton affinity (kJ/mol) |
| --- | --- | --- |
| OB(O)[NH+]=CC=CF | N | 951 |
| OB([OH2+])N=CC=CF | O | 780 |

C#Cc1cccc(NC(=O)CC(=O)OC)c1:

| ion formed | atom | proton affinity (kJ/mol) |
| --- | --- | --- |
| C#Cc1cccc(NC(=[OH+])CC(=O)OC)c1 | O | 904 |

N#CC1(Cl)CCCSC1:

| ion formed | atom | proton affinity (kJ/mol) |
| --- | --- | --- |
| N#CC1(Cl)CCC[SH+]C1 | S | 806 |
| [NH+]#CC1(Cl)CCCSC1 | N | 794 |

CC(C)(C)c1ccc(-c2ccc(N)cc2)o1:

| ion formed | atom | proton affinity (kJ/mol) |
| --- | --- | --- |
| CC(C)(C)c1ccc(-c2ccc([NH3+])cc2)o1 | N | 894 |